# Dissociation curves (calculated, isolated molecules, molecules kept rigid in the shapes that they have in contact, zero with the same shapes far apart, ±0.004 eV)

## C=C/C=C/CN and methylamine, CN, H···N

| distance (Å) | interaction energy (eV) |
| --- | --- |
| 1.84 | -0.118 |
| 2.04 | -0.211 |
| 2.24 | -0.232 |
| 2.44 | -0.221 |
| 2.64 | -0.197 |
| 2.94 | -0.158 |
| 3.24 | -0.123 |
| 3.74 | -0.079 |
| 4.24 | -0.051 |
| 5.24 | -0.020 |
| 6.24 | -0.007 |
| 8.24 | -0.001 |

## NC(=O)CO and pyridine, c1ccncc1, H···N

| distance (Å) | interaction energy (eV) |
| --- | --- |
| 1.46 | -0.188 |
| 1.66 | -0.434 |
| 1.86 | -0.488 |
| 2.06 | -0.459 |
| 2.26 | -0.401 |
| 2.56 | -0.307 |
| 2.86 | -0.229 |
| 3.36 | -0.141 |
| 3.86 | -0.090 |
| 4.86 | -0.041 |
| 5.86 | -0.021 |
| 7.86 | -0.008 |

## C=C=CCC=O and hydrogen fluoride, F, O···H

| distance (Å) | interaction energy (eV) |
| --- | --- |
| 1.29 | -0.059 |
| 1.49 | -0.369 |
| 1.69 | -0.431 |
| 1.89 | -0.400 |
| 2.09 | -0.340 |
| 2.39 | -0.250 |
| 2.69 | -0.178 |
| 3.19 | -0.102 |
| 3.69 | -0.061 |
| 4.69 | -0.026 |
| 5.69 | -0.012 |
| 7.69 | -0.005 |